Torsional profiles (computed, isolated molecules, the rest relaxed at each angle, atoms numbered as in the SMILES, hydrogens last, ±0.004 eV)

CC/C=C/C#N

C1-C2-C3-C4 angle (degrees): relative energy (eV)
-150: 0.043
-120: 0.005
-90: 0.041
-60: 0.095
-30: 0.051
0: 0.000
30: 0.051
60: 0.095
90: 0.041
120: 0.005
150: 0.043
180: 0.090

O=C1OCC[C@@H]1CCl

C5-C6-C7-Cl8 angle (degrees): relative energy (eV)
-150: 0.340
-120: 0.400
-90: 0.201
-60: 0.027
-30: 0.080
0: 0.178
30: 0.108
60: 0.000
90: 0.053
120: 0.160
150: 0.147
180: 0.164

CC[C@@H](C)CF

C2-C3-C5-F6 angle (degrees): relative energy (eV)
-150: 0.098
-120: 0.198
-90: 0.089
-60: 0.000
-30: 0.093
0: 0.212
30: 0.124
60: 0.041
90: 0.067
120: 0.145
150: 0.067
180: 0.009